Deprotonation enthalpies (calculated, isolated molecules, 298.15 K, ±0.5 kcal/mol):

COC1CCC(S)CC1:

ion formed,atom,deprotonation enthalpy (kcal/mol)
COC1CCC([S-])CC1,S,351.1

C=CC(C=O)C1CC1:

ion formed,atom,deprotonation enthalpy (kcal/mol)
C=C[C-](C=O)C1CC1,C,347.2